# Electron affinities of radicals (calculated, gas phase, 298.15 K, ±0.03 eV)

radical: anion; electron affinity (eV)
CC(C)(C)C1CC[C](C#N)C(C=O)C1: CC(C)(C)C1CC[C-](C#N)C(C=O)C1; 1.848
CC(C)(C)C1CCC(C#N)[C](C=O)C1: CC(C)(C)C1CCC(C#N)[C-](C=O)C1; 2.250